Bond strengths (calculated, isolated molecules, 298.15 K, ±0.02 eV)

CN(CCO)C(=O)Cc1ccc(Cl)cc1

bond: radicals formed, bond dissociation enthalpy (eV)
- C-H: CN(CCO)C(=O)Cc1c[c]c(Cl)cc1 + [H], 4.959
- C-H: CN(CCO)C(=O)Cc1[c]cc(Cl)cc1 + [H], 4.880
- O-H: CN(CC[O])C(=O)Cc1ccc(Cl)cc1 + [H], 4.615
- C-C: [CH2]C(=O)N(C)CCO + Clc1cc[c]cc1, 4.374
- C-Cl: CN(CCO)C(=O)Cc1cc[c]cc1 + [Cl], 4.209
- C-O: [CH2]CN(C)C(=O)Cc1ccc(Cl)cc1 + [OH], 4.206
- C-H: CN([CH]CO)C(=O)Cc1ccc(Cl)cc1 + [H], 4.125
- C-H: [CH2]N(CCO)C(=O)Cc1ccc(Cl)cc1 + [H], 4.067
- C-N: C[N]C(=O)Cc1ccc(Cl)cc1 + [CH2]CO, 4.025
- C-H: CN(C[CH]O)C(=O)Cc1ccc(Cl)cc1 + [H], 4.014
- C-N: C[N]CCO + O=[C]Cc1ccc(Cl)cc1, 3.985
- C-N: [CH3] + O=C(Cc1ccc(Cl)cc1)[N]CCO, 3.871
- C-H: CN(CCO)C(=O)[CH]c1ccc(Cl)cc1 + [H], 3.814
- C-C: [CH2]N(C)C(=O)Cc1ccc(Cl)cc1 + [CH2]O, 3.575
- C-C: CN([C]=O)CCO + [CH2]c1ccc(Cl)cc1, 3.255

N#Cc1ccc(-c2ccc(Br)cc2)cc1

- C-C: [C]#N + Brc1ccc(-c2cc[c]cc2)cc1, 5.808
- C-C: N#Cc1cc[c]cc1 + Brc1cc[c]cc1, 5.159
- C-H: N#Cc1[c]cc(-c2ccc(Br)cc2)cc1 + [H], 4.966
- C-H: N#Cc1ccc(-c2c[c]c(Br)cc2)cc1 + [H], 4.952
- C-H: N#Cc1c[c]c(-c2ccc(Br)cc2)cc1 + [H], 4.908
- C-H: N#Cc1ccc(-c2[c]cc(Br)cc2)cc1 + [H], 4.888
- C-Br: N#Cc1ccc(-c2cc[c]cc2)cc1 + [Br], 3.565

CC(C)c1ccc(C2CC2)cc1

- C-C: CC(C)c1cc[c]cc1 + [CH]1CC1, 4.885
- C-H: CC(C)c1c[c]c(C2CC2)cc1 + [H], 4.847
- C-H: CC(C)c1[c]cc(C2CC2)cc1 + [H], 4.846
- C-H: CC(C)c1ccc(C2[CH]C2)cc1 + [H], 4.688
- C-H: [CH2]C(C)c1ccc(C2CC2)cc1 + [H], 4.402
- C-C: C[CH]C + [c]1ccc(C2CC2)cc1, 4.378
- C-H: CC(C)c1ccc([C]2CC2)cc1 + [H], 4.229
- C-H: C[C](C)c1ccc(C2CC2)cc1 + [H], 3.756
- C-C: [CH3] + C[CH]c1ccc(C2CC2)cc1, 3.304

O=C(c1cnccc1C#CC1CCCC1)c1cnoc1C(=O)O

- C-C: O=C(c1[c]ccnc1)c1cnoc1C(=O)O + [C]#CC1CCCC1, 6.113
- C-C: [C]#Cc1ccncc1C(=O)c1cnoc1C(=O)O + [CH]1CCCC1, 5.538
- C-H: O=C(c1[c]noc1C(=O)O)c1cnccc1C#CC1CCCC1 + [H], 5.085
- C-H: O=C(c1cnc[c]c1C#CC1CCCC1)c1cnoc1C(=O)O + [H], 4.980
- O-H: [O]C(=O)c1oncc1C(=O)c1cnccc1C#CC1CCCC1 + [H], 4.923
- C-O: O=[C]c1oncc1C(=O)c1cnccc1C#CC1CCCC1 + [OH], 4.857
- C-H: O=C(c1[c]nccc1C#CC1CCCC1)c1cnoc1C(=O)O + [H], 4.703
- C-C: O=C(c1[c]onc1)c1cnccc1C#CC1CCCC1 + O=[C]O, 4.699
- C-C: O=[C]c1cnccc1C#CC1CCCC1 + O=C(O)c1[c]cno1, 4.692
- C-H: O=C(c1cn[c]cc1C#CC1CCCC1)c1cnoc1C(=O)O + [H], 4.685
- C-C: O=[C]c1cnoc1C(=O)O + C(#CC1CCCC1)c1[c]cncc1, 4.519
- C-H: O=C(c1cnccc1C#CC1C[CH]CC1)c1cnoc1C(=O)O + [H], 4.203
- C-H: O=C(c1cnccc1C#CC1[CH]CCC1)c1cnoc1C(=O)O + [H], 4.200
- C-H: O=C(c1cnccc1C#C[C]1CCCC1)c1cnoc1C(=O)O + [H], 3.550

Sc1cncc(C2CC2)c1

- C-C: Sc1c[c]cnc1 + [CH]1CC1, 4.921
- C-H: Sc1[c]c(C2CC2)cnc1 + [H], 4.860
- C-H: Sc1cncc(C2[CH]C2)c1 + [H], 4.729
- C-H: Sc1[c]ncc(C2CC2)c1 + [H], 4.656
- C-H: Sc1cn[c]c(C2CC2)c1 + [H], 4.634
- C-H: Sc1cncc([C]2CC2)c1 + [H], 4.251
- C-S: [SH] + [c]1cncc(C2CC2)c1, 3.808
- S-H: [S]c1cncc(C2CC2)c1 + [H], 3.491

CC(C)(C)c1cc(C2CC2)on1

- C-H: CC(C)(C)c1[c]c(C2CC2)on1 + [H], 5.215
- C-C: CC(C)(C)c1c[c]on1 + [CH]1CC1, 5.212
- C-H: CC(C)(C)c1cc(C2[CH]C2)on1 + [H], 4.715
- C-C: C[C](C)C + [c]1cc(C2CC2)on1, 4.545
- C-H: [CH2]C(C)(C)c1cc(C2CC2)on1 + [H], 4.450
- C-H: CC(C)(C)c1cc([C]2CC2)on1 + [H], 4.267
- C-C: [CH3] + C[C](C)c1cc(C2CC2)on1, 3.381